One bond to hydrogen stretched or pressed: calculated positions (Å) and forces (eV/Å, ±0.009); atoms in the order of the SMILES, hydrogens last

molecule,bond,relaxed length (Å),length (Å),"force on H, away from its neighbour (eV/Å)",energy above the relaxed shape (eV)
CC(C)(C)/C(CC(N)=O)=N\O,C6–H21,1.09,1.31,-3.95,0.53

# CC(C)(C)/C(CC(N)=O)=N\O

25
positions, forces
C -0.34 2.14 -0.90 0.03 0.00 0.00
C -0.48 0.80 -0.16 -0.03 0.01 0.03
C -1.70 0.02 -0.67 0.01 -0.01 -0.03
C -0.71 1.11 1.32 0.00 0.01 0.02
C 0.78 -0.04 -0.35 0.21 -0.09 -0.08
C 1.57 -0.54 0.84 3.04 -0.98 -1.06
C 0.93 -1.74 1.52 0.20 -0.09 -0.07
N 0.46 -2.69 0.67 -0.03 0.00 0.03
O 0.87 -1.85 2.73 -0.01 0.04 -0.04
N 1.28 -0.45 -1.46 0.00 0.00 -0.08
O 0.55 -0.07 -2.59 -0.04 0.02 0.03
H 0.52 2.69 -0.53 -0.01 -0.01 -0.01
H -0.24 2.00 -1.97 0.00 0.00 0.00
H -1.23 2.74 -0.70 0.00 -0.01 0.00
H -1.61 -0.21 -1.73 0.00 0.00 0.02
H -1.82 -0.91 -0.12 0.00 0.00 0.00
H -2.59 0.63 -0.53 0.01 0.00 0.01
H -1.64 1.67 1.42 0.01 -0.01 -0.01
H -0.80 0.21 1.93 0.00 0.00 0.00
H 0.08 1.73 1.74 -0.01 0.00 0.00
H 2.75 -0.91 0.41 -3.56 1.11 1.29
H 1.70 0.22 1.60 0.17 -0.02 -0.03
H 0.64 -2.62 -0.31 0.02 0.00 -0.01
H 0.16 -3.56 1.06 0.00 0.02 0.00
H 1.09 -0.42 -3.30 0.02 -0.01 -0.02